Calculated electron affinities of radicals (gas phase, 298.15 K, from a machine-learned potential, ±0.6 kcal/mol)

radical: anion | electron affinity (kcal/mol)
- CC#CC(Cc1ccc([NH])cc1)OC(C)=O: CC#CC(Cc1ccc([NH-])cc1)OC(C)=O | 40.1
- [CH2]C(=O)OC(C#CC)Cc1ccc(N)cc1: [CH2-]C(=O)OC(C#CC)Cc1ccc(N)cc1 | 44.9